Deprotonation enthalpies (calculated, gas phase, 298.15 K, ±0.5 kcal/mol)

C=Cc1ccc(N)cc1:

ion formed          atom  deprotonation enthalpy (kcal/mol)
C=Cc1ccc([NH-])cc1  N     360.3

CS(=O)(=O)CC=C=O:

ion formed             atom  deprotonation enthalpy (kcal/mol)
CS(=O)(=O)[CH-]C=C=O   C     358.9
[CH2-]S(=O)(=O)CC=C=O  C     361.8

O=CC1CCSCO1:

ion formed      atom  deprotonation enthalpy (kcal/mol)
O=C[C-]1CCSCO1  C     358.1

NC(S)C(=O)NCS:

ion formed        atom  deprotonation enthalpy (kcal/mol)
NC([S-])C(=O)NCS  S     336.5
NC(S)C(=O)NC[S-]  S     342.2
NC(S)C(=O)[N-]CS  N     344.5
N[C-](S)C(=O)NCS  C     359.2

NC12CCCCC1CC2:

ion formed         atom  deprotonation enthalpy (kcal/mol)
[NH-]C12CCCCC1CC2  N     389.7

CC(CCCO)ON=O:

ion formed       atom  deprotonation enthalpy (kcal/mol)
CC(CCC[O-])ON=O  O     366.5

C=CC1CC(S)OC1=O:

ion formed          atom  deprotonation enthalpy (kcal/mol)
C=CC1CC([S-])OC1=O  S     335.7
C=C[C-]1CC(S)OC1=O  C     344.8

CCC(CO)CO:

ion formed    atom  deprotonation enthalpy (kcal/mol)
CCC(C[O-])CO  O     359.7

C=C(C)C(=O)C1CC1:

ion formed           atom  deprotonation enthalpy (kcal/mol)
C=C(C)C(=O)[C-]1CC1  C     377.1

CC(=O)C(=O)C(=O)O:

ion formed            atom  deprotonation enthalpy (kcal/mol)
CC(=O)C(=O)C(=O)[O-]  O     325.4

COC1CCCC1S:

ion formed     atom  deprotonation enthalpy (kcal/mol)
COC1CCCC1[S-]  S     349.2